Tautomeric equilibria, computed (isolated molecules, 298.15 K, ±0.6 kcal/mol):

tautomer A: tautomer B | ΔH (A to B) (kcal/mol) | ΔG (A to B) (kcal/mol)
CC(O)=NCN=C(O)NCC(C)(C)C: CC(=O)NCNC(=O)NCC(C)(C)C | -27.7 | -29.1
CC(O)=NCNC(O)=NCC(C)(C)C: CC(=O)NCNC(=O)NCC(C)(C)C | -33.8 | -34.5
C=C(O)NCNC(O)=NCC(C)(C)C: CC(=O)NCNC(=O)NCC(C)(C)C | -44.3 | -45.1
CC(=O)NCNC(O)=NCC(C)(C)C: CC(=O)NCNC(=O)NCC(C)(C)C | -17.1 | -17.3